Calculated electron affinities of radicals (gas phase, 298.15 K, from a machine-learned potential, ±0.02 eV)

radical                              anion                                 electron affinity (eV)
NC(=O)[CH][SiH3]                     NC(=O)[CH-][SiH3]                     2.163
[NH]C(=O)c1ccc2ccc(C(F)(F)F)nc2c1    [NH-]C(=O)c1ccc2ccc(C(F)(F)F)nc2c1    3.420
[CH2]C(=O)Nc1cnc(S(C)(=O)=O)cn1      [CH2-]C(=O)Nc1cnc(S(C)(=O)=O)cn1      2.704
CC(=O)[N]c1cnc(S(C)(=O)=O)cn1        CC(=O)[N-]c1cnc(S(C)(=O)=O)cn1        3.776
[CH2]S(=O)(=O)c1cnc(NC(C)=O)cn1      [CH2-]S(=O)(=O)c1cnc(NC(C)=O)cn1      2.558
N#CC=C[CH]C=O                        N#CC=C[CH-]C=O                        2.724
Fc1cncc([S])c1                       Fc1cncc([S-])c1                       2.836
COC(=O)[CH]Cc1ccccc1                 COC(=O)[CH-]Cc1ccccc1                 1.782
CCc1c(C(F)F)ccc2c1C(F)CC(C)C([S])C2  CCc1c(C(F)F)ccc2c1C(F)CC(C)C([S-])C2  2.503
CC(C)(C)COC(=O)O[CH]C=O              CC(C)(C)COC(=O)O[CH-]C=O              2.146